Calculated positions (Å), displacements from the relaxed shape (Å), forces (eV/Å, ±0.009) and work on the way back, half of force times distance (eV), a distorted molecule. Atoms in the order of the SMILES, hydrogens last

C=C(O)CO/C=C\NC(C)=O

{"atoms": ["C", "C", "O", "C", "O", "C", "C", "N", "C", "C", "O", "H", "H", "H", "H", "H", "H", "H", "H", "H", "H", "H"],
 "positions": [[2.661, -1.754, -2.474], [2.086, -0.667, -2.359], [1.093, -0.197, -3.009], [2.132, -0.04, -0.853], [0.856, 0.315, -0.429], [0.199, -0.942, -0.107], [-1.052, -0.678, 0.765], [-1.501, 0.426, 1.333], [-2.48, 0.636, 2.109], [-2.819, 2.066, 2.35], [-3.169, -0.424, 2.466], [3.548, -2.131, -1.875], [2.83, -2.093, -3.487], [0.699, 0.338, -2.404], [2.569, 0.853, -0.917], [2.604, -0.682, -0.251], [0.489, -1.827, -0.586], [-1.513, -1.54, 1.114], [-0.775, 1.166, 1.013], [-3.028, 1.958, 3.615], [-2.042, 2.805, 2.381], [-3.593, 2.359, 1.883]],
 "displacements": [[-0.151, -0.004, 0.121], [0.025, 0.049, -0.139], [-0.093, -0.073, 0.068], [-0.013, 0.03, 0.017], [0.014, 0.086, -0.061], [0.081, -0.054, -0.095], [-0.096, 0.076, 0.001], [-0.136, -0.056, 0.076], [-0.011, 0.017, 0.052], [-0.031, 0.033, -0.121], [-0.018, -0.094, 0.079], [0.043, 0.057, 0.02], [0.077, 0.05, 0.111], [0.109, -0.086, 0.152], [-0.073, -0.043, 0.03], [-0.089, 0.022, -0.077], [0.049, 0.01, -0.171], [0.057, 0.053, 0.071], [0.041, -0.122, -0.007], [0.017, -0.075, 0.089], [-0.075, 0.081, 0.089], [0.066, -0.007, -0.029]],
 "forces": [[6.746, -6.681, -2.53], [-1.869, 4.388, 7.353], [-0.331, -0.65, -4.936], [-1.988, -0.006, -4.538], [-1.535, -2.857, 0.413], [-5.761, 5.782, 4.48], [5.295, -4.957, -3.816], [7.655, 3.825, -4.515], [-5.549, -3.727, 2.404], [4.387, -2.815, 8.73], [1.817, 4.359, -0.586], [-1.609, 0.893, -0.119], [-0.754, -0.8, -0.309], [-2.521, 2.817, 2.209], [2.481, 3.375, -0.181], [1.736, -2.404, 2.421], [0.198, -1.048, -0.474], [-0.943, -1.558, 0.175], [-2.278, -0.569, 1.177], [-0.131, 0.708, -3.482], [0.694, -0.075, -0.696], [-5.74, 1.997, -3.178]],
 "work": [[0.649], [0.427], [0.129], [0.026], [0.146], [0.602], [0.444], [0.799], [-0.061], [0.643], [0.244], [0.01], [0.066], [0.091], [0.166], [0.197], [-0.04], [0.062], [0.016], [0.183], [0.06], [0.15]]}

Sum of the work: 5.009 eV. Energy above the relaxed shape: 5.364 eV